Calculated reaction thermochemistry (isolated molecules, 298.15 K, ±0.5 kcal/mol)

| reaction | type | reaction enthalpy (kcal/mol) | ΔG (kcal/mol) |
| --- | --- | --- | --- |
| N=C(N)CC1CO1 + hydrogen, [H][H] → NC(N)CC1CO1 | hydrogenation of the C=N bond | -11.5 | -3.1 |
| N=C(N)CC1CO1 + chlorine, ClCl → N=C(N)C(Cl)C1CO1 + hydrogen chloride, Cl | chlorination of a saturated carbon | -27.3 | -26.3 |
| N=C(N)CC1CO1 + water, O → N=C(N)CC(O)CO | opening of the epoxide with water | -24.0 | -12.6 |
| N=C(N)CC1CO1 + chlorine, ClCl → N=C(N)CC1OC1Cl + hydrogen chloride, Cl | chlorination of a saturated carbon | -29.9 | -29.6 |
| N=C(N)CC=O + water, O → N=C(N)CC(O)O | hydration of the carbonyl group | -11.0 | 0.9 |
| N=C(N)CC=O + hydroxylamine, NO → N=C(N)CC=NO + water, O | oxime formation | -13.7 | -11.8 |
| N=C(N)CC=O + hydrogen peroxide, OO → N=C(N)CC(=O)O + water, O | oxidation of the C(=O)-H group with hydrogen peroxide | -90.1 | -88.7 |
| N=C(N)CC=O + hydrogen cyanide, C#N → N#CC(O)CC(=N)N | addition of hydrogen cyanide to the carbonyl group | -17.2 | -5.6 |
| N=C(N)CO + hydrogen, [H][H] → NC(N)CO | hydrogenation of the C=N bond | -12.9 | -3.9 |
| N=C(N)CO → N=C(N)C=O + hydrogen, [H][H] | loss of hydrogen from the alcohol | 18.6 | 10.0 |
| N=C(N)CO + chlorine, ClCl → N=C(N)C(O)Cl + hydrogen chloride, Cl | chlorination of a saturated carbon | -33.3 | -32.4 |
| N=C(N)CO + methane, C → ethanol, CCO + N=CN | exchange of groups with methane | 8.2 | 6.1 |
| N=C(N)C[N+](=O)[O-] + methane, C → CC[N+](=O)[O-] + N=CN | exchange of groups with methane | 3.7 | 1.4 |
| N=C(N)C[N+](=O)[O-] + hydrogen, [H][H] → NC(N)C[N+](=O)[O-] | hydrogenation of the C=N bond | -15.3 | -6.3 |
| N=C(N)C[N+](=O)[O-] + 3 hydrogen, [H][H] → N=C(N)CN + 2 water, O | reduction of the nitro group with hydrogen | -106.3 | -102.9 |
| N=C(N)C[N+](=O)[O-] + methane, C → CC(=N)N + nitromethane, C[N+](=O)[O-] | exchange of groups with methane | 1.0 | -2.1 |